Geometry of CC/C=C\[C@H](C=O)c1cccs1, C10H12OS, computed (isolated molecules, Å, at the energy minimum):

24
CC/C=C\[C@H](C=O)c1cccs1 C10H12OS
C -1.236 2.885 -2.016
C -1.212 2.421 -0.559
C -1.816 1.061 -0.407
C -1.180 -0.062 -0.058
C 0.300 -0.144 0.244
C 1.052 -0.009 -1.073
O 1.745 0.935 -1.358
C 0.711 -1.420 0.915
C 1.623 -1.567 1.925
C 1.848 -2.925 2.278
C 1.110 -3.789 1.522
S 0.135 -2.957 0.387
H -0.857 3.902 -2.103
H -0.615 2.238 -2.634
H -2.250 2.865 -2.415
H -0.186 2.434 -0.195
H -1.782 3.127 0.049
H -2.878 0.987 -0.620
H -1.740 -0.988 -0.008
H 0.617 0.689 0.871
H 0.904 -0.847 -1.778
H 2.112 -0.727 2.396
H 2.520 -3.246 3.058
H 1.076 -4.863 1.577

Rotational constants (GHz): 1.899, 0.423, 0.395